## Tautomeric equilibria (computed, isolated molecules, 298.15 K, ±0.5 kcal/mol)

tautomer A	tautomer B	ΔH (A to B) (kcal/mol)	ΔG (A to B) (kcal/mol)
CCCC(O)=C[Si](C)(C)C	CCCC(=O)C[Si](C)(C)C	-12.2	-12.1
CCC=C(O)C[Si](C)(C)C	CCCC(=O)C[Si](C)(C)C	-13.3	-12.7
OC(=C1CCC2CCNC2C1)c1cccc(Cl)c1	O=C(c1cccc(Cl)c1)C1CCC2CCNC2C1	-12.4	-11.9
C=C(O)C=CC(C(C)C)C1CC1	CC(=O)CC=C(C(C)C)C1CC1	-8.8	-9.5
C=C(O)CC=C(C(C)C)C1CC1	CC(=O)CC=C(C(C)C)C1CC1	-11.5	-12.1
CC(O)=CC=C(C(C)C)C1CC1	CC(=O)CC=C(C(C)C)C1CC1	-5.8	-6.2
CC(=O)C=CC(C(C)C)C1CC1	CC(=O)CC=C(C(C)C)C1CC1	2.1	1.9
OC1=C(OC(F)(F)F)C(F)CO1	O=C1OCC(F)C1OC(F)(F)F	-18.6	-18.8